Computed geometry of CC(C)(C)[C@@](N)(C#N)CC1CCC1, C11H20N2 (gas phase, Å, at the energy minimum):

33
CC(C)(C)[C@@](N)(C#N)CC1CCC1
C 0.06 1.10 -3.01
C -0.12 -0.05 -2.02
C 1.03 -1.04 -2.19
C -1.44 -0.75 -2.33
C -0.12 0.52 -0.56
N 1.08 1.33 -0.36
C -1.34 1.35 -0.39
N -2.27 2.02 -0.25
C -0.13 -0.58 0.51
C -0.29 -0.11 1.94
C 0.91 0.51 2.71
C 0.43 -0.25 3.97
C -0.35 -1.20 3.03
H -0.07 0.72 -4.03
H 1.06 1.53 -2.95
H -0.68 1.88 -2.86
H 0.86 -1.97 -1.64
H 1.13 -1.30 -3.25
H 1.97 -0.60 -1.86
H -1.63 -1.59 -1.66
H -1.40 -1.15 -3.35
H -2.28 -0.07 -2.27
H 1.05 2.17 -0.93
H 1.13 1.64 0.60
H -0.95 -1.27 0.29
H 0.80 -1.14 0.42
H -1.16 0.54 2.04
H 0.97 1.60 2.78
H 1.85 0.11 2.34
H -0.25 0.36 4.56
H 1.19 -0.68 4.62
H 0.27 -2.06 2.74
H -1.33 -1.55 3.35

Rotational constants (GHz): 1.361, 0.487, 0.456